**Proton affinities of O=CC1CCCC1c1ccccc1 (computed, isolated molecules, 298.15 K, machine-learned potential, ±0.02 eV)**

ion formed              atom  proton affinity (eV)
[OH+]=CC1CCCC1c1ccccc1  O     8.661